Calculated conformers (gas phase, atoms numbered as in the SMILES, hydrogens last, machine-learned potential, ±0.004 eV):

**CCOc1ccc(/N=N\c2cc3cccnc3cc2OC)cc1C**

| conformer | shape | relative energy (eV) |
| --- | --- | --- |
| 1 | C1-C2-O3-C4 178°; C2-O3-C4-C5 1°; C6-C7-N8-N9 -54°; N8-N9-C10-C11 -72°; C18-C19-O20-C21 -4° | 0.000 |
| 2 | C1-C2-O3-C4 -79°; C2-O3-C4-C5 -3°; C6-C7-N8-N9 -52°; N8-N9-C10-C11 -71°; C18-C19-O20-C21 -5° | 0.052 |

**CO[C@H]1COC[C@H]2CC[C@H](CO[C@@H]3SCN[C@H]3O)CC[C@H]21**

| conformer | shape | relative energy (eV) |
| --- | --- | --- |
| 1 | C1-O2-C3-C4 172°; C9-C10-C11-O12 177°; C10-C11-O12-C13 172°; C11-O12-C13-S14 -66°; N16-C17-O18-H43 -51°; O2 on C3 equatorial; C8 on C7 equatorial; C20 on C21 axial | 0.000 |
| 2 | C1-O2-C3-C4 171°; C9-C10-C11-O12 177°; C10-C11-O12-C13 172°; C11-O12-C13-S14 -68°; N16-C17-O18-H43 76°; O2 on C3 equatorial; C8 on C7 equatorial; C20 on C21 axial | 0.022 |
| 3 | C1-O2-C3-C4 77°; C9-C10-C11-O12 -59°; C10-C11-O12-C13 -179°; C11-O12-C13-S14 -73°; N16-C17-O18-H43 67°; O2 on C3 axial; C8 on C7 axial; C20 on C21 equatorial | 0.119 |
| 4 | C1-O2-C3-C4 72°; C9-C10-C11-O12 56°; C10-C11-O12-C13 -178°; C11-O12-C13-S14 -72°; N16-C17-O18-H43 -173°; O2 on C3 axial; C8 on C7 axial; C20 on C21 equatorial | 0.159 |
| 5 | C1-O2-C3-C4 166°; C9-C10-C11-O12 64°; C10-C11-O12-C13 -166°; C11-O12-C13-S14 62°; N16-C17-O18-H43 -47° | 0.192 |

**CO[C@H]1COC[C@H]2CC[C@H](CO[C@@H]3SCN[C@H]3O)CC[C@@H]21**

| conformer | shape | relative energy (eV) |
| --- | --- | --- |
| 1 | C1-O2-C3-C4 81°; C9-C10-C11-O12 -64°; C10-C11-O12-C13 179°; C11-O12-C13-S14 -68°; N16-C17-O18-H43 -50°; O2 on C3 equatorial; C8 on C7 equatorial; C20 on C21 equatorial | 0.000 |
| 2 | C1-O2-C3-C4 81°; C9-C10-C11-O12 60°; C10-C11-O12-C13 -178°; C11-O12-C13-S14 -157°; N16-C17-O18-H43 -49°; O2 on C3 equatorial; C8 on C7 equatorial; C20 on C21 equatorial | 0.024 |
| 3 | C1-O2-C3-C4 79°; C9-C10-C11-O12 177°; C10-C11-O12-C13 -71°; C11-O12-C13-S14 -65°; N16-C17-O18-H43 -50° | 0.062 |
| 4 | C1-O2-C3-C4 79°; C9-C10-C11-O12 172°; C10-C11-O12-C13 -75°; C11-O12-C13-S14 -136°; N16-C17-O18-H43 -48° | 0.162 |
| 5 | C1-O2-C3-C4 77°; C9-C10-C11-O12 63°; C10-C11-O12-C13 -171°; C11-O12-C13-S14 -165°; N16-C17-O18-H43 68°; O2 on C3 equatorial; C8 on C7 equatorial; C20 on C21 equatorial | 0.190 |

**C#C[C@H]1C[C@](N)(NCNC)[C@](F)(C=O)N1**

| conformer | shape | relative energy (eV) |
| --- | --- | --- |
| 1 | C4-C5-N6-H20 46°; C4-C5-N7-C8 60°; C5-N7-C8-N9 69°; N7-C8-N9-C10 63°; C5-C11-C13-O14 -100° | 0.000 |
| 2 | C4-C5-N6-H20 159°; C4-C5-N7-C8 63°; C5-N7-C8-N9 175°; N7-C8-N9-C10 -178°; C5-C11-C13-O14 -102° | 0.029 |
| 3 | C4-C5-N6-H20 60°; C4-C5-N7-C8 65°; C5-N7-C8-N9 180°; N7-C8-N9-C10 -76°; C5-C11-C13-O14 89° | 0.035 |
| 4 | C4-C5-N6-H20 71°; C4-C5-N7-C8 49°; C5-N7-C8-N9 52°; N7-C8-N9-C10 -179°; C5-C11-C13-O14 -99° | 0.080 |